## Effects of one substituent (computed, gas phase, 298.15 K, ±0.6 kcal/mol)

### Bond dissociation enthalpy

substituent     molecule              product                      bond dissociation enthalpy (kcal/mol)
carboxy         C=C(C)CC(N)(O)C(=O)O  [CH2]C(=C)C + N[C](O)C(=O)O  57.2
bromo           C=C(C)CC(N)(O)Br      [CH2]C(=C)C + N[C](O)Br      71.8
2-hydroxyethyl  C=C(C)CC(N)(O)CCO     [CH2]C(=C)C + N[C](O)CCO     72.1
cyclopropyl     C=C(C)CC(N)(O)C1CC1   [CH2]C(=C)C + N[C](O)C1CC1   72.5
methoxymethyl   C=C(C)CC(N)(O)COC     [CH2]C(=C)C + COC[C](N)O     73.7
H               C=C(C)CC(N)O          [CH2]C(=C)C + N[CH]O         74.7

### Proton affinity

substituent      molecule                                 product                                      proton affinity (kcal/mol)
cyano            CC(=O)c1cccc(S(=O)(=O)NCC#N)c1           CC(=O)c1cccc(S(=O)(=[OH+])NCC#N)c1           189.9
chloro           CC(=O)c1cccc(S(=O)(=O)NCCl)c1            CC(=O)c1cccc(S(=O)(=[OH+])NCCl)c1            190.0
bromo            CC(=O)c1cccc(S(=O)(=O)NCBr)c1            CC(=O)c1cccc(S(=O)(=[OH+])NCBr)c1            190.6
fluoro           CC(=O)c1cccc(S(=O)(=O)NCF)c1             CC(=O)c1cccc(S(=O)(=[OH+])NCF)c1             191.5
nitro            CC(=O)c1cccc(S(=O)(=O)NC[N+](=O)[O-])c1  CC(=O)c1cccc(S(=O)(=[OH+])NC[N+](=O)[O-])c1  192.6
trifluoromethyl  CC(=O)c1cccc(S(=O)(=O)NCC(F)(F)F)c1      CC(=O)c1cccc(S(=O)(=[OH+])NCC(F)(F)F)c1      192.8
mercapto         CC(=O)c1cccc(S(=O)(=O)NCS)c1             CC(=O)c1cccc(S(=O)(=[OH+])NCS)c1             193.1
ethynyl          C#CCNS(=O)(=O)c1cccc(C(C)=O)c1           C#CCNS(=O)(=[OH+])c1cccc(C(C)=O)c1           195.3
H                CNS(=O)(=O)c1cccc(C(C)=O)c1              CNS(=O)(=[OH+])c1cccc(C(C)=O)c1              196.7
hydroxy          CC(=O)c1cccc(S(=O)(=O)NCO)c1             CC(=O)c1cccc(S(=O)(=[OH+])NCO)c1             197.2
vinyl            C=CCNS(=O)(=O)c1cccc(C(C)=O)c1           C=CCNS(=O)(=[OH+])c1cccc(C(C)=O)c1           198.3
methyl           CCNS(=O)(=O)c1cccc(C(C)=O)c1             CCNS(=O)(=[OH+])c1cccc(C(C)=O)c1             198.5
tert-butyl       CC(=O)c1cccc(S(=O)(=O)NCC(C)(C)C)c1      CC(=O)c1cccc(S(=O)(=[OH+])NCC(C)(C)C)c1      198.6
cyclopropyl      CC(=O)c1cccc(S(=O)(=O)NCC2CC2)c1         CC(=O)c1cccc(S(=O)(=[OH+])NCC2CC2)c1         198.7
isopropyl        CC(=O)c1cccc(S(=O)(=O)NCC(C)C)c1         CC(=O)c1cccc(S(=O)(=[OH+])NCC(C)C)c1         199.0
ethyl            CCCNS(=O)(=O)c1cccc(C(C)=O)c1            CCCNS(=O)(=[OH+])c1cccc(C(C)=O)c1            199.3
methylthio       CSCNS(=O)(=O)c1cccc(C(C)=O)c1            CSCNS(=O)(=[OH+])c1cccc(C(C)=O)c1            199.5
acetoxy          CC(=O)OCNS(=O)(=O)c1cccc(C(C)=O)c1       CC(=O)OCNS(=O)(=[OH+])c1cccc(C(C)=O)c1       200.5
methoxy          COCNS(=O)(=O)c1cccc(C(C)=O)c1            COCNS(=O)(=[OH+])c1cccc(C(C)=O)c1            200.8
formyl           CC(=O)c1cccc(S(=O)(=O)NCC=O)c1           CC(=O)c1cccc(S(=O)(=[OH+])NCC=O)c1           201.7
carboxy          CC(=O)c1cccc(S(=O)(=O)NCC(=O)O)c1        CC(=O)c1cccc(S(=O)(=[OH+])NCC(=O)O)c1        202.5
methylsulfonyl   CC(=O)c1cccc(S(=O)(=O)NCS(C)(=O)=O)c1    CC(=O)c1cccc(S(=O)(=[OH+])NCS(C)(=O)=O)c1    202.6
acetyl           CC(=O)CNS(=O)(=O)c1cccc(C(C)=O)c1        CC(=O)CNS(=O)(=[OH+])c1cccc(C(C)=O)c1        202.9
methoxycarbonyl  COC(=O)CNS(=O)(=O)c1cccc(C(C)=O)c1       COC(=O)CNS(=O)(=[OH+])c1cccc(C(C)=O)c1       205.7
hydroxymethyl    CC(=O)c1cccc(S(=O)(=O)NCCO)c1            CC(=O)c1cccc(S(=O)(=[OH+])NCCO)c1            208.9

substituent      molecule                       product                            proton affinity (kcal/mol)
nitro            O=[N+]([O-])c1cnccc1Cc1ccccc1  O=[N+]([O-])c1c[nH+]ccc1Cc1ccccc1  215.9
cyano            N#Cc1cnccc1Cc1ccccc1           N#Cc1c[nH+]ccc1Cc1ccccc1           217.0
methylsulfonyl   CS(=O)(=O)c1cnccc1Cc1ccccc1    CS(=O)(=O)c1c[nH+]ccc1Cc1ccccc1    220.6
trifluoromethyl  FC(F)(F)c1cnccc1Cc1ccccc1      FC(F)(F)c1c[nH+]ccc1Cc1ccccc1      220.9
formyl           O=Cc1cnccc1Cc1ccccc1           O=Cc1c[nH+]ccc1Cc1ccccc1           221.9
fluoro           Fc1cnccc1Cc1ccccc1             Fc1c[nH+]ccc1Cc1ccccc1             222.5
chloro           Clc1cnccc1Cc1ccccc1            Clc1c[nH+]ccc1Cc1ccccc1            223.7
bromo            Brc1cnccc1Cc1ccccc1            Brc1c[nH+]ccc1Cc1ccccc1            224.1
carboxy          O=C(O)c1cnccc1Cc1ccccc1        O=C(O)c1c[nH+]ccc1Cc1ccccc1        224.2
acetyl           CC(=O)c1cnccc1Cc1ccccc1        CC(=O)c1c[nH+]ccc1Cc1ccccc1        224.2
carbamoyl        NC(=O)c1cnccc1Cc1ccccc1        NC(=O)c1c[nH+]ccc1Cc1ccccc1        225.1
methoxycarbonyl  COC(=O)c1cnccc1Cc1ccccc1       COC(=O)c1c[nH+]ccc1Cc1ccccc1       226.5
ethynyl          C#Cc1cnccc1Cc1ccccc1           C#Cc1c[nH+]ccc1Cc1ccccc1           226.9
mercapto         Sc1cnccc1Cc1ccccc1             Sc1c[nH+]ccc1Cc1ccccc1             227.2
acetoxy          CC(=O)Oc1cnccc1Cc1ccccc1       CC(=O)Oc1c[nH+]ccc1Cc1ccccc1       228.1
H                c1ccc(Cc2ccncc2)cc1            c1ccc(Cc2cc[nH+]cc2)cc1            229.0
methylthio       CSc1cnccc1Cc1ccccc1            CSc1c[nH+]ccc1Cc1ccccc1            229.2
vinyl            C=Cc1cnccc1Cc1ccccc1           C=Cc1c[nH+]ccc1Cc1ccccc1           229.6
hydroxy          Oc1cnccc1Cc1ccccc1             Oc1c[nH+]ccc1Cc1ccccc1             230.1
methyl           Cc1cnccc1Cc1ccccc1             Cc1c[nH+]ccc1Cc1ccccc1             231.3
methoxy          COc1cnccc1Cc1ccccc1            COc1c[nH+]ccc1Cc1ccccc1            231.5
hydroxymethyl    OCc1cnccc1Cc1ccccc1            OCc1c[nH+]ccc1Cc1ccccc1            231.9
ethyl            CCc1cnccc1Cc1ccccc1            CCc1c[nH+]ccc1Cc1ccccc1            231.9
cyclopropyl      c1ccc(Cc2ccncc2C2CC2)cc1       c1ccc(Cc2cc[nH+]cc2C2CC2)cc1       232.0
isopropyl        CC(C)c1cnccc1Cc1ccccc1         CC(C)c1c[nH+]ccc1Cc1ccccc1         232.1
amino            Nc1cnccc1Cc1ccccc1             Nc1c[nH+]ccc1Cc1ccccc1             233.1
aminomethyl      NCc1cnccc1Cc1ccccc1            NCc1c[nH+]ccc1Cc1ccccc1            233.4
tert-butyl       CC(C)(C)c1cnccc1Cc1ccccc1      CC(C)(C)c1c[nH+]ccc1Cc1ccccc1      233.4
acetamido        CC(=O)Nc1cnccc1Cc1ccccc1       CC(=O)Nc1c[nH+]ccc1Cc1ccccc1       233.7
dimethylamino    CN(C)c1cnccc1Cc1ccccc1         CN(C)c1c[nH+]ccc1Cc1ccccc1         233.9